## Bond dissociation enthalpy by substituent, computed (gas phase, 298.15 K, ±0.02 eV)

substituent: molecule | product | bond dissociation enthalpy (eV)
ethynyl: C#CCC(C)OS(=O)(=O)O | C#C[CH]C(C)OS(=O)(=O)O + [H] | 3.931
methoxy: COCC(C)OS(=O)(=O)O | CO[CH]C(C)OS(=O)(=O)O + [H] | 4.227
chloro: CC(CCl)OS(=O)(=O)O | CC([CH]Cl)OS(=O)(=O)O + [H] | 4.268
tert-butyl: CC(CC(C)(C)C)OS(=O)(=O)O | CC([CH]C(C)(C)C)OS(=O)(=O)O + [H] | 4.293
nitro: CC(C[N+](=O)[O-])OS(=O)(=O)O | CC([CH][N+](=O)[O-])OS(=O)(=O)O + [H] | 4.298
ethyl: CCCC(C)OS(=O)(=O)O | CC[CH]C(C)OS(=O)(=O)O + [H] | 4.329
isopropyl: CC(C)CC(C)OS(=O)(=O)O | CC(C)[CH]C(C)OS(=O)(=O)O + [H] | 4.340
H: CC(C)OS(=O)(=O)O | [CH2]C(C)OS(=O)(=O)O + [H] | 4.477

bromo: FCCBr | F[CH]CBr + [H] | 4.170
trimethylsilyl: C[Si](C)(C)CCF | C[Si](C)(C)C[CH]F + [H] | 4.246
dimethylphosphino: CP(C)CCF | CP(C)C[CH]F + [H] | 4.252
methylthio: CSCCF | CSC[CH]F + [H] | 4.255
isopropyl: CC(C)CCF | CC(C)C[CH]F + [H] | 4.273
H: CCF | C[CH]F + [H] | 4.301
dihydroxyboryl: OB(O)CCF | OB(O)C[CH]F + [H] | 4.305
acetoxy: CC(=O)OCCF | CC(=O)OC[CH]F + [H] | 4.312
cyclobutyl: FCCC1CCC1 | F[CH]CC1CCC1 + [H] | 4.317
aminomethyl: NCCCF | NCC[CH]F + [H] | 4.326
4-methoxyphenyl: COc1ccc(CCF)cc1 | COc1ccc(C[CH]F)cc1 + [H] | 4.327
carbamoyl: NC(=O)CCF | NC(=O)C[CH]F + [H] | 4.329
4-chlorophenyl: FCCc1ccc(Cl)cc1 | F[CH]Cc1ccc(Cl)cc1 + [H] | 4.330
acetyl: CC(=O)CCF | CC(=O)C[CH]F + [H] | 4.330
4-aminophenyl: Nc1ccc(CCF)cc1 | Nc1ccc(C[CH]F)cc1 + [H] | 4.331
4-methylphenyl: Cc1ccc(CCF)cc1 | Cc1ccc(C[CH]F)cc1 + [H] | 4.331
methoxy: COCCF | COC[CH]F + [H] | 4.333
hydroxymethyl: OCCCF | OCC[CH]F + [H] | 4.336
oxiranyl: FCCC1CO1 | F[CH]CC1CO1 + [H] | 4.343
methoxycarbonyl: COC(=O)CCF | COC(=O)C[CH]F + [H] | 4.347
carboxy: O=C(O)CCF | O=C(O)C[CH]F + [H] | 4.349
2-furyl: FCCc1ccco1 | F[CH]Cc1ccco1 + [H] | 4.354
fluoromethyl: FCCCF | F[CH]CCF + [H] | 4.356
ethynyl: C#CCCF | C#CC[CH]F + [H] | 4.364
cyano: N#CCCF | N#CC[CH]F + [H] | 4.373

silyl: C=C([SiH3])C1CC1 | [CH]=C([SiH3])C1CC1 + [H] | 4.688
H: vinylcyclopropane, C=CC1CC1 | [CH]=CC1CC1 + [H] | 4.783
acetyl: C=C(C(C)=O)C1CC1 | [CH]=C(C(C)=O)C1CC1 + [H] | 4.807
4-aminophenyl: C=C(c1ccc(N)cc1)C1CC1 | [CH]=C(c1ccc(N)cc1)C1CC1 + [H] | 4.815
4-fluorophenyl: C=C(c1ccc(F)cc1)C1CC1 | [CH]=C(c1ccc(F)cc1)C1CC1 + [H] | 4.815
phenyl: C=C(c1ccccc1)C1CC1 | [CH]=C(c1ccccc1)C1CC1 + [H] | 4.818
4-(trifluoromethyl)phenyl: C=C(c1ccc(C(F)(F)F)cc1)C1CC1 | [CH]=C(c1ccc(C(F)(F)F)cc1)C1CC1 + [H] | 4.818
4-pyridyl: C=C(c1ccncc1)C1CC1 | [CH]=C(c1ccncc1)C1CC1 + [H] | 4.825
4-methoxyphenyl: C=C(c1ccc(OC)cc1)C1CC1 | [CH]=C(c1ccc(OC)cc1)C1CC1 + [H] | 4.827
isopropyl: C=C(C(C)C)C1CC1 | [CH]=C(C(C)C)C1CC1 + [H] | 4.832
ethynyl: C#CC(=C)C1CC1 | [CH]=C(C#C)C1CC1 + [H] | 4.838
methoxymethyl: C=C(COC)C1CC1 | [CH]=C(COC)C1CC1 + [H] | 4.838
cyclobutyl: C=C(C1CCC1)C1CC1 | [CH]=C(C1CCC1)C1CC1 + [H] | 4.846
allyl: C=CCC(=C)C1CC1 | [CH]=C(CC=C)C1CC1 + [H] | 4.847
methoxycarbonyl: C=C(C(=O)OC)C1CC1 | [CH]=C(C(=O)OC)C1CC1 + [H] | 4.847
ethyl: C=C(CC)C1CC1 | [CH]=C(CC)C1CC1 + [H] | 4.848
4-cyanophenyl: C=C(c1ccc(C#N)cc1)C1CC1 | [CH]=C(c1ccc(C#N)cc1)C1CC1 + [H] | 4.850
4-nitrophenyl: C=C(c1ccc([N+](=O)[O-])cc1)C1CC1 | [CH]=C(c1ccc([N+](=O)[O-])cc1)C1CC1 + [H] | 4.851
aminomethyl: C=C(CN)C1CC1 | [CH]=C(CN)C1CC1 + [H] | 4.852
4-methylphenyl: C=C(c1ccc(C)cc1)C1CC1 | [CH]=C(c1ccc(C)cc1)C1CC1 + [H] | 4.855
hydroxymethyl: C=C(CO)C1CC1 | [CH]=C(CO)C1CC1 + [H] | 4.856
cyclopropyl: C=C(C1CC1)C1CC1 | [CH]=C(C1CC1)C1CC1 + [H] | 4.857
methyl: isopropenylcyclopropane, C=C(C)C1CC1 | [CH]=C(C)C1CC1 + [H] | 4.857
cyano: C=C(C#N)C1CC1 | [CH]=C(C#N)C1CC1 + [H] | 4.860
2-oxopropyl: C=C(CC(C)=O)C1CC1 | [CH]=C(CC(C)=O)C1CC1 + [H] | 4.863
propargyl: C#CCC(=C)C1CC1 | [CH]=C(CC#C)C1CC1 + [H] | 4.867
2-hydroxyethyl: C=C(CCO)C1CC1 | [CH]=C(CCO)C1CC1 + [H] | 4.869
methylsulfonyl: C=C(C1CC1)S(C)(=O)=O | [CH]=C(C1CC1)S(C)(=O)=O + [H] | 4.870
fluoromethyl: C=C(CF)C1CC1 | [CH]=C(CF)C1CC1 + [H] | 4.872
chloromethyl: C=C(CCl)C1CC1 | [CH]=C(CCl)C1CC1 + [H] | 4.873
difluoromethyl: C=C(C(F)F)C1CC1 | [CH]=C(C(F)F)C1CC1 + [H] | 4.883
cyanomethyl: C=C(CC#N)C1CC1 | [CH]=C(CC#N)C1CC1 + [H] | 4.885
oxiranyl: C=C(C1CC1)C1CO1 | [CH]=C(C1CC1)C1CO1 + [H] | 4.895
trifluoromethyl: C=C(C1CC1)C(F)(F)F | [CH]=C(C1CC1)C(F)(F)F + [H] | 4.899
hydroxy: C=C(O)C1CC1 | [CH]=C(O)C1CC1 + [H] | 4.905
2-furyl: C=C(c1ccco1)C1CC1 | [CH]=C(c1ccco1)C1CC1 + [H] | 4.907
nitro: C=C(C1CC1)[N+](=O)[O-] | [CH]=C(C1CC1)[N+](=O)[O-] + [H] | 4.922
acetoxy: C=C(OC(C)=O)C1CC1 | [CH]=C(OC(C)=O)C1CC1 + [H] | 4.964
phenoxy: C=C(Oc1ccccc1)C1CC1 | [CH]=C(Oc1ccccc1)C1CC1 + [H] | 4.979
fluoro: C=C(F)C1CC1 | [CH]=C(F)C1CC1 + [H] | 4.991